Conformers, computed (isolated molecules, atoms numbered as in the SMILES, hydrogens last, from a machine-learned potential, ±0.4 kJ/mol)

CC(C)(C)c1cccc(Cc2[nH]ccc2NO)c1:

conformer  shape                                                                                                     relative energy (kJ/mol)
1          C1-C2-C5-C6 4°; C8-C9-C10-C11 145°; C9-C10-C11-N12 -74°; C14-C15-N16-O17 82°; C15-N16-O17-H37 126°        0.00
2          C1-C2-C5-C6 179°; C8-C9-C10-C11 -121°; C9-C10-C11-N12 66°; C14-C15-N16-O17 -98°; C15-N16-O17-H37 121°     3.12
3          C1-C2-C5-C6 -179°; C8-C9-C10-C11 -106°; C9-C10-C11-N12 40°; C14-C15-N16-O17 82°; C15-N16-O17-H37 123°     3.76
4          C1-C2-C5-C6 58°; C8-C9-C10-C11 81°; C9-C10-C11-N12 35°; C14-C15-N16-O17 81°; C15-N16-O17-H37 124°         5.02
5          C1-C2-C5-C6 58°; C8-C9-C10-C11 -151°; C9-C10-C11-N12 -135°; C14-C15-N16-O17 -139°; C15-N16-O17-H37 -114°  6.81

c1ccc(Oc2cc3scnc3cn2)cc1:

conformer  shape                               relative energy (kJ/mol)
1          C3-C4-O5-C6 122°; C4-O5-C6-C7 165°  0.00
2          C3-C4-O5-C6 99°; C4-O5-C6-C7 177°   0.09
3          C3-C4-O5-C6 92°; C4-O5-C6-C7 0°     3.90
4          C3-C4-O5-C6 -1°; C4-O5-C6-C7 -180°  9.39

CC(C)N1[C@@H](C)CCS[C@@]1(F)C(=O)CN:

conformer  shape                                                                                                                                                                relative energy (kJ/mol)
1          C1-C2-N4-C5 60°; S9-C10-C12-O13 77°; C10-C12-C14-N15 -176°; C12-C14-N15-H33 -28°                                                                                     0.00
2          C1-C2-N4-C5 37°; S9-C10-C12-O13 75°; C10-C12-C14-N15 -173°; C12-C14-N15-H33 -31°; C2 on N4 equatorial; C6 on C5 equatorial; F11 on C10 axial; C12 on C10 equatorial  4.82
3          C1-C2-N4-C5 56°; S9-C10-C12-O13 92°; C10-C12-C14-N15 166°; C12-C14-N15-H33 48°                                                                                       7.29
4          C1-C2-N4-C5 -166°; S9-C10-C12-O13 84°; C10-C12-C14-N15 -178°; C12-C14-N15-H33 -27°                                                                                   7.91
5          C1-C2-N4-C5 -70°; S9-C10-C12-O13 -99°; C10-C12-C14-N15 -178°; C12-C14-N15-H33 56°                                                                                    9.30

CC(C)c1cccc(C(=O)O)c1:

conformer  shape                                                    relative energy (kJ/mol)
1          C1-C2-C4-C5 118°; C7-C8-C9-O10 179°; C8-C9-O11-H23 180°  0.00
2          C1-C2-C4-C5 -62°; C7-C8-C9-O10 180°; C8-C9-O11-H23 180°  0.32
3          C1-C2-C4-C5 118°; C7-C8-C9-O10 0°; C8-C9-O11-H23 180°    0.35
4          C1-C2-C4-C5 -62°; C7-C8-C9-O10 0°; C8-C9-O11-H23 -180°   0.63
5          C1-C2-C4-C5 120°; C7-C8-C9-O10 -159°; C8-C9-O11-H23 7°   24.21

C=CC/C=C/C=N/Br:

conformer  shape                                                  relative energy (kJ/mol)
1          C1-C2-C3-C4 116°; C2-C3-C4-C5 118°; C4-C5-C6-N7 -180°  0.00
2          C1-C2-C3-C4 116°; C2-C3-C4-C5 -9°; C4-C5-C6-N7 -180°   0.33
3          C1-C2-C3-C4 -11°; C2-C3-C4-C5 117°; C4-C5-C6-N7 -180°  0.78
4          C1-C2-C3-C4 -118°; C2-C3-C4-C5 120°; C4-C5-C6-N7 180°  1.83

16
C=CC/C=C/C=N/Br conformer 1, 0.00 kJ/mol
C 0.55 1.58 2.75
C 0.92 0.85 1.69
C 0.21 -0.39 1.24
C -0.40 -0.21 -0.12
C -0.06 -0.92 -1.20
C -0.68 -0.67 -2.49
N -0.32 -1.38 -3.50
Br -1.23 -0.92 -5.09
H 1.08 2.47 3.03
H -0.29 1.28 3.36
H 1.76 1.17 1.09
H -0.58 -0.63 1.96
H 0.90 -1.23 1.21
H -1.15 0.57 -0.21
H 0.69 -1.70 -1.16
H -1.43 0.12 -2.56

16
C=CC/C=C/C=N/Br conformer 2, 0.33 kJ/mol
C -2.44 0.00 1.47
C -1.14 -0.25 1.52
C -0.46 -1.32 0.72
C 0.54 -0.80 -0.27
C 0.73 0.48 -0.59
C 1.72 0.88 -1.58
N 1.87 2.12 -1.84
Br 3.19 2.45 -3.14
H -3.10 -0.57 0.83
H -2.89 0.78 2.07
H -0.50 0.34 2.17
H -1.20 -1.91 0.19
H 0.06 -2.01 1.39
H 1.15 -1.55 -0.77
H 0.15 1.27 -0.13
H 2.31 0.09 -2.06

16
C=CC/C=C/C=N/Br conformer 3, 0.78 kJ/mol
C -2.16 -1.28 -0.39
C -1.33 -1.86 0.48
C 0.04 -1.37 0.83
C 0.54 -0.27 -0.06
C 0.83 0.96 0.36
C 1.32 1.98 -0.55
N 1.59 3.15 -0.09
Br 2.22 4.34 -1.41
H -3.14 -1.70 -0.58
H -1.89 -0.38 -0.92
H -1.65 -2.76 0.99
H 0.74 -2.21 0.78
H 0.05 -1.03 1.87
H 0.67 -0.52 -1.11
H 0.71 1.26 1.40
H 1.45 1.71 -1.60

16
C=CC/C=C/C=N/Br conformer 4, 1.83 kJ/mol
C -2.84 0.13 -1.07
C -2.01 0.79 -0.26
C -0.59 1.12 -0.60
C 0.37 0.48 0.35
C 1.32 -0.39 -0.01
C 2.22 -0.99 0.97
N 3.10 -1.82 0.56
Br 4.17 -2.51 1.95
H -3.86 -0.09 -0.78
H -2.51 -0.21 -2.04
H -2.37 1.11 0.72
H -0.46 2.21 -0.56
H -0.37 0.80 -1.62
H 0.26 0.74 1.40
H 1.46 -0.68 -1.04
H 2.09 -0.71 2.02

C=CC/C=C/C=N\Br:

conformer  shape                                                  relative energy (kJ/mol)
1          C1-C2-C3-C4 116°; C2-C3-C4-C5 -8°; C4-C5-C6-N7 -179°   0.00
2          C1-C2-C3-C4 115°; C2-C3-C4-C5 117°; C4-C5-C6-N7 -179°  0.18
3          C1-C2-C3-C4 -10°; C2-C3-C4-C5 117°; C4-C5-C6-N7 179°   0.98
4          C1-C2-C3-C4 -119°; C2-C3-C4-C5 121°; C4-C5-C6-N7 179°  1.88
5          C1-C2-C3-C4 118°; C2-C3-C4-C5 120°; C4-C5-C6-N7 39°    20.77

16
C=CC/C=C/C=N\Br conformer 1, 0.00 kJ/mol
C -0.17 0.24 2.68
C 0.13 0.86 1.54
C 1.29 0.51 0.67
C 0.92 0.00 -0.69
C -0.33 -0.29 -1.09
C -0.57 -0.79 -2.43
N -1.65 -1.12 -3.03
Br -3.24 -0.93 -2.01
H 0.43 -0.58 3.04
H -1.02 0.53 3.28
H -0.50 1.68 1.20
H 1.93 1.38 0.54
H 1.91 -0.24 1.17
H 1.74 -0.14 -1.39
H -1.17 -0.18 -0.43
H 0.31 -0.92 -3.07

16
C=CC/C=C/C=N\Br conformer 2, 0.18 kJ/mol
C -2.36 -0.97 1.88
C -1.39 -0.15 1.48
C -0.02 -0.62 1.04
C 0.21 -0.32 -0.41
C 1.15 0.51 -0.88
C 1.28 0.75 -2.30
N 2.10 1.48 -2.97
Br 3.38 2.42 -1.93
H -2.20 -2.04 1.93
H -3.33 -0.59 2.17
H -1.57 0.91 1.43
H 0.75 -0.13 1.63
H 0.06 -1.69 1.21
H -0.47 -0.80 -1.11
H 1.83 1.01 -0.21
H 0.57 0.23 -2.95

16
C=CC/C=C/C=N\Br conformer 3, 0.98 kJ/mol
C 1.52 0.30 1.98
C 0.74 1.33 1.67
C -0.13 1.43 0.44
C 0.12 0.35 -0.56
C -0.79 -0.56 -0.93
C -0.47 -1.58 -1.91
N -1.16 -2.54 -2.40
Br -2.93 -2.68 -1.73
H 1.58 -0.58 1.35
H 2.11 0.31 2.89
H 0.70 2.19 2.33
H -1.18 1.42 0.74
H 0.04 2.40 -0.03
H 1.11 0.32 -1.01
H -1.78 -0.56 -0.50
H 0.54 -1.55 -2.33

16
C=CC/C=C/C=N\Br conformer 4, 1.88 kJ/mol
C 2.05 -1.92 -0.90
C 1.37 -1.61 0.20
C -0.10 -1.29 0.21
C -0.36 0.09 0.71
C -0.98 1.05 0.01
C -1.18 2.37 0.57
N -1.72 3.43 0.08
Br -2.38 3.26 -1.69
H 1.57 -1.96 -1.87
H 3.11 -2.15 -0.86
H 1.88 -1.57 1.16
H -0.61 -2.00 0.87
H -0.51 -1.41 -0.79
H -0.00 0.33 1.71
H -1.34 0.86 -0.99
H -0.82 2.53 1.58